## Deprotonation enthalpies of CPOC(C)=O (computed, gas phase, 298.15 K, ±0.4 kcal/mol)

ion formed	atom	deprotonation enthalpy (kcal/mol)
[CH2-]C(=O)OPC	C	363.6